## Reaction enthalpies from bond strengths, computed (isolated molecules, 298.15 K, bond dissociation enthalpies in kJ/mol, from a machine-learned potential, ±2 kJ/mol)

CC(=O)OCNC(=O)c1cccc(N)c1 + ClCl → NCl + CC(=O)OCNC(=O)c1cccc(Cl)c1
Broken: N-C in CC(=O)OCNC(=O)c1cccc(N)c1 438.7, Cl-Cl in ClCl 242.0
Formed: N-Cl in NCl 256.4, C-Cl in CC(=O)OCNC(=O)c1cccc(Cl)c1 404.1
ΔH = 680.7 - 660.5 = 20.2 kJ/mol

FC(F)(F)c1cnccc1Br + Cl → FC(F)(F)c1cncc(Cl)c1Br + [H][H]
Broken: C-H in FC(F)(F)c1cnccc1Br 480.5, Cl-H in Cl 431.1
Formed: C-Cl in FC(F)(F)c1cncc(Cl)c1Br 399.6, H-H in [H][H] 435.4
ΔH = 911.6 - 835.0 = 76.6 kJ/mol

C=CC1OC1C(F)F + O → OC(F)F + C=CC1CO1
Broken: C-C in C=CC1OC1C(F)F 406.3, O-H in O 496.4
Formed: C-O in OC(F)F 468.1, C-H in C=CC1CO1 431.9
ΔH = 902.7 - 900.0 = 2.7 kJ/mol